# Bonds broken and formed, calculated (gas phase, 298.15 K, bond dissociation enthalpies in kJ/mol, ±2 kJ/mol)

OB(O)Cc1ccccc1 + OO (hydrogen peroxide) -> OCB(O)O + Oc1ccccc1 (phenol); broken C-C in OB(O)Cc1ccccc1 418.4, O-O in OO (hydrogen peroxide) 209.5; formed C-O in OCB(O)O 374.0, C-O in Oc1ccccc1 (phenol) 465.9; ΔH 627.9 - 839.9 = -212.0 kJ/mol